Proton affinities of COc1cccc2ccc(CN)cc12, computed (isolated molecules, 298.15 K, ±2 kJ/mol)

ion formed: atom; proton affinity (kJ/mol)
COc1cccc2ccc(C[NH3+])cc12: N; 939.1
C[OH+]c1cccc2ccc(CN)cc12: O; 809.9